Electron affinities of radicals (computed, gas phase, 298.15 K, ±0.02 eV)

radical	anion	electron affinity (eV)
[CH2]S(=O)(=O)C1CCN(C2CC2)CC1	[CH2-]S(=O)(=O)C1CCN(C2CC2)CC1	2.287
CS(=O)(=O)[C]1CCN(C2CC2)CC1	CS(=O)(=O)[C-]1CCN(C2CC2)CC1	1.918
[CH2]S(=O)(=O)CNC(=O)OCF	[CH2-]S(=O)(=O)CNC(=O)OCF	2.676
CS(=O)(=O)[CH]NC(=O)OCF	CS(=O)(=O)[CH-]NC(=O)OCF	2.212
CS(=O)(=O)C[N]C(=O)OCF	CS(=O)(=O)C[N-]C(=O)OCF	3.901
C=CC(COC)[N]C=CCN	C=CC(COC)[N-]C=CCN	1.510
C=CC(COC)NC=CC[NH]	C=CC(COC)NC=CC[NH-]	0.829
CC(C)(C)[CH]C(=O)OCS	CC(C)(C)[CH-]C(=O)OCS	2.026
CC(C)(C)CC(=O)OC[S]	CC(C)(C)CC(=O)OC[S-]	2.477
CO[CH]C(=O)c1cccc(Cc2ccccc2)c1	CO[CH-]C(=O)c1cccc(Cc2ccccc2)c1	1.771
[NH]c1ccc(CC(=O)CO)cc1	[NH-]c1ccc(CC(=O)CO)cc1	2.004
Nc1ccc([CH]C(=O)CO)cc1	Nc1ccc([CH-]C(=O)CO)cc1	2.109
Nc1ccc(CC(=O)[CH]O)cc1	Nc1ccc(CC(=O)[CH-]O)cc1	1.532
Nc1ccc(CC(=O)C[O])cc1	Nc1ccc(CC(=O)C[O-])cc1	2.473
Cc1ccc(C2[N]C(=O)C2CN)cc1	Cc1ccc(C2[N-]C(=O)C2CN)cc1	3.053
Cc1ccc(C2NC(=O)[C]2CN)cc1	Cc1ccc(C2NC(=O)[C-]2CN)cc1	1.932
Cc1ccc(C2NC(=O)C2C[NH])cc1	Cc1ccc(C2NC(=O)C2C[NH-])cc1	1.364